# Conformers of C=C[C@H](N/C=C/C(C)C)C(C)C, computed (isolated molecules, atoms numbered as in the SMILES, hydrogens last, from a machine-learned potential, ±0.1 kcal/mol)

conformer	shape	relative energy (kcal/mol)
1	C1-C2-C3-N4 -129°; C2-C3-N4-C5 153°; C3-N4-C5-C6 12°; C5-C6-C7-C8 -115°; C2-C3-C10-C11 51°	0.00
2	C1-C2-C3-N4 -111°; C2-C3-N4-C5 66°; C3-N4-C5-C6 -144°; C5-C6-C7-C8 -122°; C2-C3-C10-C11 -177°	0.58
3	C1-C2-C3-N4 -11°; C2-C3-N4-C5 166°; C3-N4-C5-C6 -16°; C5-C6-C7-C8 -4°; C2-C3-C10-C11 56°	1.03
4	C1-C2-C3-N4 -131°; C2-C3-N4-C5 65°; C3-N4-C5-C6 14°; C5-C6-C7-C8 -121°; C2-C3-C10-C11 58°	1.25
5	C1-C2-C3-N4 -126°; C2-C3-N4-C5 70°; C3-N4-C5-C6 14°; C5-C6-C7-C8 1°; C2-C3-C10-C11 -168°	1.29